Distorted molecules: computed positions (Å) and forces (eV/Å, ±0.009); atoms in the order of the SMILES, hydrogens last

## O=C(O)CCO/C=C\F

Energy above the relaxed shape: 1.531 eV

atom x y z Fx Fy Fz
O1 -0.716 -2.065 1.010 0.027 -0.005 -0.016
C2 -0.918 -1.054 1.627 -0.032 -0.011 0.063
O3 -0.997 -1.023 2.972 0.008 0.015 -0.023
C4 -1.155 0.305 1.024 0.061 0.011 -0.004
C5 -0.477 0.447 -0.315 -0.267 0.030 -0.057
O6 0.925 0.485 -0.048 0.602 -0.096 -0.281
C7 1.767 0.419 -1.101 -1.606 0.238 0.186
C8 1.539 0.520 -2.409 -2.954 0.521 -1.267
F9 -0.037 0.800 -3.126 4.556 -0.819 2.120
H10 -0.868 -1.931 3.272 -0.005 -0.015 0.004
H11 -2.234 0.419 0.902 0.010 0.002 -0.011
H12 -0.819 1.076 1.714 -0.012 0.003 0.013
H13 -0.706 -0.405 -0.954 0.044 0.053 -0.029
H14 -0.789 1.366 -0.810 0.064 -0.049 -0.035
H15 2.790 0.268 -0.794 0.136 0.002 -0.127
H16 2.332 0.435 -3.131 -0.631 0.121 -0.536

## C=C[C@@H](O/C=C/C(N)=O)C(N)=O

Energy above the relaxed shape: 0.458 eV

atom x y z Fx Fy Fz
C1 0.864 3.274 -1.401 -1.372 -0.194 1.621
C2 1.020 1.968 -1.542 0.241 0.389 -0.710
C3 0.450 0.972 -0.630 -0.802 -0.421 1.427
O4 -0.171 -0.044 -1.436 -0.179 0.014 0.844
C5 -0.953 -0.923 -0.732 0.404 0.484 -2.048
C6 -1.176 -0.984 0.551 -0.558 -0.722 2.327
C7 -2.074 -2.114 1.068 2.077 3.214 1.791
N8 -2.202 -2.073 2.443 -1.319 -1.696 -1.189
O9 -2.597 -2.898 0.363 -1.382 -2.018 -1.416
C10 1.565 0.387 0.246 0.879 0.263 2.282
N11 2.267 -0.637 -0.281 -0.817 2.137 0.548
O12 1.818 0.851 1.373 -0.620 -0.432 -1.837
H13 0.217 3.639 -0.576 0.638 -0.069 -0.671
H14 1.296 3.966 -2.060 0.487 0.772 -0.669
H15 1.607 1.596 -2.371 0.076 -0.218 0.039
H16 -0.274 1.400 0.143 0.752 -0.312 -1.312
H17 -1.446 -1.605 -1.396 -0.074 -0.305 -0.235
H18 -0.722 -0.331 1.287 -0.011 -0.035 -0.119
H19 -2.772 -2.794 2.867 0.248 0.268 -0.162
H20 -1.708 -1.479 3.037 0.829 0.984 0.584
H21 2.942 -1.096 0.231 1.393 -0.806 1.282
H22 1.919 -1.049 -1.065 -0.893 -1.297 -2.378

## ClC1CCCC1

Energy above the relaxed shape: 0.788 eV

atom x y z Fx Fy Fz
Cl1 -1.502 1.834 -0.153 -0.816 1.985 -1.281
C2 -1.183 0.306 0.447 2.521 -3.582 3.361
C3 0.326 0.351 1.146 -2.902 2.931 0.979
C4 1.287 0.358 0.015 -0.742 -1.784 -0.071
C5 0.542 -0.431 -1.085 0.922 -0.736 -1.036
C6 -0.845 -0.814 -0.582 -0.488 1.418 0.274
H7 -1.960 -0.018 1.225 0.994 0.596 -1.234
H8 0.435 1.272 1.785 -0.314 -0.675 -0.604
H9 0.366 -0.439 1.852 0.337 -1.224 0.207
H10 1.586 1.322 -0.302 0.053 0.956 -0.261
H11 2.142 -0.164 0.364 1.100 -0.432 -0.068
H12 0.469 0.201 -1.955 -0.187 0.164 -0.338
H13 1.114 -1.323 -1.425 -0.369 0.504 0.302
H14 -1.613 -0.826 -1.328 -0.213 -0.017 -0.803
H15 -0.867 -1.796 -0.134 0.103 -0.103 0.575

## C=C(C)/C=C/C=C/C=C/C(C)=O

Energy above the relaxed shape: 0.840 eV

atom x y z Fx Fy Fz
C1 -3.930 -0.821 -2.921 -3.629 0.468 -1.749
C2 -3.450 -0.154 -1.908 3.489 -1.634 0.652
C3 -4.187 0.731 -1.085 -1.923 1.707 2.796
C4 -2.029 -0.441 -1.534 -1.285 -0.857 -2.408
C5 -1.391 0.130 -0.544 2.568 -0.143 1.222
C6 0.014 -0.126 -0.204 0.045 -0.966 -1.144
C7 0.659 0.416 0.855 1.505 -2.737 -2.977
C8 2.040 0.106 1.126 0.363 -1.057 -1.396
C9 2.717 0.659 2.127 1.546 -0.508 0.627
C10 4.164 0.319 2.453 -1.719 2.243 1.690
C11 4.909 -0.629 1.627 -0.225 0.158 -1.617
O12 4.649 0.922 3.419 -0.055 -0.947 -1.071
H13 -3.405 -1.447 -3.576 0.919 -0.805 -0.435
H14 -5.006 -0.633 -3.229 1.335 -0.320 0.412
H15 -5.220 0.854 -1.439 0.303 -0.043 0.175
H16 -3.727 1.721 -1.053 -0.023 0.050 -0.087
H17 -4.227 0.417 0.019 0.050 0.183 -1.551
H18 -1.511 -1.153 -2.215 -0.300 0.554 0.651
H19 -1.846 0.800 0.116 -0.986 1.011 0.757
H20 0.554 -0.841 -0.898 -0.515 0.903 0.945
H21 0.159 1.034 1.457 -1.754 2.421 2.401
H22 2.554 -0.630 0.418 -0.811 1.093 1.064
H23 2.240 1.349 2.813 0.126 0.036 -0.011
H24 5.901 -0.679 1.988 0.953 -0.260 0.288
H25 4.914 -0.251 0.579 0.088 -0.244 0.628
H26 4.433 -1.598 1.588 -0.066 -0.307 0.139